**Reaction energies (calculated, isolated molecules, 298.15 K, ±0.7 kcal/mol)**

reaction: type, heat of reaction (kcal/mol), Gibbs energy of reaction (kcal/mol)
- CN(C)CNc1cccc(S(C)(=O)=O)c1 + chlorine (ClCl) = CN(C)CNc1cc(Cl)cc(S(C)(=O)=O)c1 + hydrogen chloride (Cl): chlorination of the aromatic ring, -28.6, -28.0
- CN(C)CNc1cccc(S(C)(=O)=O)c1 + chlorine (ClCl) = CN(C)C(Cl)Nc1cccc(S(C)(=O)=O)c1 + hydrogen chloride (Cl): chlorination of a saturated carbon, -34.0, -33.9
- CN(C)CNc1cccc(S(C)(=O)=O)c1 + nitric acid (O[N+](=O)[O-]) = CN(C)CNc1cc(S(C)(=O)=O)ccc1[N+](=O)[O-] + water (O): nitration of the aromatic ring with nitric acid, -30.5, -28.8
- CN(C)CNc1cccc(S(C)(=O)=O)c1 + chlorine (ClCl) = CN(C)CNc1cccc(S(C)(=O)=O)c1Cl + hydrogen chloride (Cl): chlorination of the aromatic ring, -26.2, -25.1
- C#CCc1ncccc1OC + nitric acid (O[N+](=O)[O-]) = C#CCc1nccc([N+](=O)[O-])c1OC + water (O): nitration of the aromatic ring with nitric acid, -21.8, -20.9
- C#CCc1ncccc1OC + chlorine (ClCl) = C#CC(Cl)c1ncccc1OC + hydrogen chloride (Cl): chlorination of a saturated carbon, -24.4, -23.8
- C#CCc1ncccc1OC + chlorine (ClCl) = C#CCc1ncccc1OCCl + hydrogen chloride (Cl): chlorination of a saturated carbon, -30.0, -29.2
- C#CCc1ncccc1OC + nitric acid (O[N+](=O)[O-]) = C#CCc1nc([N+](=O)[O-])ccc1OC + water (O): nitration of the aromatic ring with nitric acid, -29.6, -28.2
- COC(=O)c1cocc1SC + chlorine (ClCl) = COC(=O)c1coc(Cl)c1SC + hydrogen chloride (Cl): chlorination of the aromatic ring, -25.9, -25.4
- COC(=O)c1cocc1SC + hydrogen peroxide (OO) = COC(=O)c1cocc1S(C)=O + water (O): oxidation of the sulfur atom with hydrogen peroxide, -51.1, -49.5
- COC(=O)c1cocc1SC + methane (C) = methyl formate (COC=O) + CSc1cocc1C: exchange of groups with methane, 8.6, 6.0
- COC(=O)c1cocc1SC + nitric acid (O[N+](=O)[O-]) = COC(=O)c1coc([N+](=O)[O-])c1SC + water (O): nitration of the aromatic ring with nitric acid, -21.2, -19.8
- C[Si](C)(C)CCCCl = C=CC[Si](C)(C)C + hydrogen chloride (Cl): loss of hydrogen chloride, 13.6, 3.1
- C[Si](C)(C)CCCCl + chlorine (ClCl) = C[Si](C)(CCl)CCCCl + hydrogen chloride (Cl): chlorination of a saturated carbon, -25.8, -25.1
- C[Si](C)(C)CCCCl + methane (C) = chloroethane (CCCl) + CC[Si](C)(C)C: exchange of groups with methane, 3.6, 1.5
- C[Si](C)(C)CCCCl + methane (C) = CCC[Si](C)(C)C + chloromethane (CCl): exchange of groups with methane, 5.3, 4.0
- CS(=O)(=O)C(F)CCF + chlorine (ClCl) = O=S(=O)(CCl)C(F)CCF + hydrogen chloride (Cl): chlorination of a saturated carbon, -21.4, -20.6
- CS(=O)(=O)C(F)CCF + methane (C) = CC(F)S(C)(=O)=O + CCF: exchange of groups with methane, 1.6, -0.4
- CS(=O)(=O)C(F)CCF + chlorine (ClCl) = CS(=O)(=O)C(F)CC(F)Cl + hydrogen chloride (Cl): chlorination of a saturated carbon, -29.7, -29.0
- CS(=O)(=O)C(F)CCF + methane (C) = CCC(F)S(C)(=O)=O + fluoromethane (CF): exchange of groups with methane, 5.5, 4.2
- C=NCC(=O)OC + chlorine (ClCl) = C=NCC(=O)OCCl + hydrogen chloride (Cl): chlorination of a saturated carbon, -28.3, -27.6
- C=NCC(=O)OC + methane (C) = C=NCC + methyl formate (COC=O): exchange of groups with methane, 5.8, 4.2
- C=NCC(=O)OC + chlorine (ClCl) = C=NC(Cl)C(=O)OC + hydrogen chloride (Cl): chlorination of a saturated carbon, -29.1, -28.2
- C=NCC(=O)OC + methane (C) = C=NC + methyl acetate (COC(C)=O): exchange of groups with methane, 0.3, -1.9
- OCCCc1cccc(CO)c1 + chlorine (ClCl) = OCCCc1cc(CO)ccc1Cl + hydrogen chloride (Cl): chlorination of the aromatic ring, -30.1, -29.4
- OCCCc1cccc(CO)c1 = O=CCCc1cccc(CO)c1 + hydrogen ([H][H]): loss of hydrogen from the alcohol, 17.0, 8.4
- OCCCc1cccc(CO)c1 = C=CCc1cccc(CO)c1 + water (O): loss of water, 9.1, -2.2
- OCCCc1cccc(CO)c1 + nitric acid (O[N+](=O)[O-]) = O=[N+]([O-])c1cc(CO)cc(CCCO)c1 + water (O): nitration of the aromatic ring with nitric acid, -31.1, -29.5
- CSc1ccc(C(C)C)c(Cl)c1 + nitric acid (O[N+](=O)[O-]) = CSc1cc(Cl)c(C(C)C)cc1[N+](=O)[O-] + water (O): nitration of the aromatic ring with nitric acid, -24.8, -23.5
- CSc1ccc(C(C)C)c(Cl)c1 + chlorine (ClCl) = CSc1ccc(C(C)C)c(Cl)c1Cl + hydrogen chloride (Cl): chlorination of the aromatic ring, -25.7, -24.9
- CSc1ccc(C(C)C)c(Cl)c1 + methane (C) = ethane (CC) + CCc1ccc(SC)cc1Cl: exchange of groups with methane, 2.9, 1.8
- CSc1ccc(C(C)C)c(Cl)c1 + hydrogen peroxide (OO) = CC(C)c1ccc(S(C)=O)cc1Cl + water (O): oxidation of the sulfur atom with hydrogen peroxide, -50.2, -48.8